Geometry and vibrations, calculated (isolated molecules, Å, at the energy minimum):

C=C[C@H](O)OC/C=C\C(C)=O, C8H12O3:

Frequencies (harmonic, cm-1): 22, 42, 68, 78, 116, 123, 170, 198, 266, 302, 328, 343, 393, 426, 503, 537, 585, 614, 687, 709, 735, 854, 942, 962, 978, 981, 1011, 1022, 1043, 1046, 1048, 1071, 1139, 1163, 1219, 1234, 1250, 1297, 1312, 1343, 1390, 1397, 1437, 1452, 1461, 1475, 1484, 1486, 1670, 1696, 1746, 3020, 3023, 3043, 3075, 3112, 3156, 3166, 3167, 3185, 3186, 3249, 3800
Zero-point energy: 5.148 eV
Entropy at 298.15 K (vibrations below 60 cm^-1 counted as 60): 466.8 J/(mol K)
Rotational constants (GHz): 3.898, 0.383, 0.361

23
C=C[C@H](O)OC/C=C\C(C)=O C8H12O3
O 1.36 -0.34 2.49
H -1.45 1.49 0.44
H -0.50 -2.11 -4.43
H 1.27 -0.60 -2.09
C -0.66 0.95 0.93
H -0.88 -0.66 -5.51
C -0.44 1.16 2.24
C 0.62 0.48 3.01
C 0.09 0.00 0.05
H 1.16 0.23 0.06
O -0.44 0.16 -1.26
O -0.08 -2.04 -1.95
H -0.01 -1.02 0.40
C 0.73 0.85 4.46
H -0.31 0.86 -3.67
C -0.26 -0.22 -3.55
H -1.02 -2.17 -2.11
H -0.21 0.63 4.98
H -1.06 1.88 2.76
H 0.92 1.92 4.56
H 1.54 0.29 4.92
C 0.19 -0.68 -2.19
C -0.57 -1.04 -4.55

C=C[C@H](O)OC/C=C\C1CC1, C9H14O2:

Frequencies (harmonic, cm-1): 28, 42, 68, 95, 130, 163, 218, 241, 303, 331, 370, 390, 431, 541, 555, 570, 622, 703, 771, 782, 836, 862, 910, 920, 958, 965, 973, 999, 1006, 1021, 1041, 1054, 1075, 1078, 1096, 1136, 1158, 1202, 1206, 1227, 1276, 1282, 1308, 1317, 1353, 1390, 1410, 1434, 1460, 1466, 1474, 1513, 1518, 1697, 1704, 3049, 3072, 3121, 3129, 3145, 3150, 3159, 3172, 3178, 3194, 3232, 3246, 3258, 3807
Zero-point energy: 5.864 eV
Entropy at 298.15 K (vibrations below 60 cm^-1 counted as 60): 451.8 J/(mol K)
Rotational constants (GHz): 2.037, 0.578, 0.516

25
C=C[C@H](O)OC/C=C\C1CC1 C9H14O2
C -0.55 -0.67 1.59
H -2.17 -3.46 -0.69
H 2.12 2.89 1.94
H -1.40 1.17 2.25
H 3.60 3.37 0.94
C -0.54 -2.42 -1.75
C -1.96 -2.62 -1.32
H -0.15 -0.93 2.56
C 0.91 1.38 -0.02
H -0.36 -2.00 -2.73
H -2.74 -2.34 -2.00
H 2.76 2.06 -0.94
H -1.56 0.89 0.51
H -0.39 -2.65 0.96
O 0.26 1.59 1.20
C -1.14 -1.50 -0.71
C -0.90 0.76 1.37
O 0.10 1.77 -1.11
H 0.02 2.73 -1.07
C -0.67 -1.65 0.68
C 2.20 2.12 -0.01
C 2.67 2.83 1.01
H -1.36 -0.50 -1.05
H 0.20 -3.13 -1.41
H 1.07 0.31 -0.18